Deprotonation enthalpies (computed, gas phase, 298.15 K, ±0.5 kcal/mol)

CC(=O)CC#CCS:

| ion formed | atom | deprotonation enthalpy (kcal/mol) |
| --- | --- | --- |
| CC(=O)CC#CC[S-] | S | 343.1 |
| CC(=O)[CH-]C#CCS | C | 348.2 |
| [CH2-]C(=O)CC#CCS | C | 361.9 |

C=Cc1c[nH]c(S)n1:

| ion formed | atom | deprotonation enthalpy (kcal/mol) |
| --- | --- | --- |
| C=Cc1c[nH]c([S-])n1 | S | 332.0 |
| C=Cc1c[n-]c(S)n1 | N | 337.9 |

O=[N+]([O-])c1ccc(-c2ccc[nH]2)cc1:

| ion formed | atom | deprotonation enthalpy (kcal/mol) |
| --- | --- | --- |
| O=[N+]([O-])c1ccc(-c2ccc[n-]2)cc1 | N | 335.2 |

NCOC(=O)C(N)C(F)(F)F:

| ion formed | atom | deprotonation enthalpy (kcal/mol) |
| --- | --- | --- |
| NCOC(=O)[C-](N)C(F)(F)F | C | 353.8 |
| [NH-]C(C(=O)OCN)C(F)(F)F | N | 373.9 |